Relaxed molecules, computed positions (Å). Atoms in the order of the SMILES, hydrogens last

**Cc1ccc([C@@H](O)/C=C/C#N)cc1**

Positions:
C1 -1.519 3.676 -0.038
C2 -1.039 2.263 -0.211
C3 0.279 1.918 0.106
C4 0.734 0.618 -0.041
C5 -0.119 -0.376 -0.524
C6 0.380 -1.795 -0.678
O7 1.577 -1.865 -1.433
C8 0.641 -2.406 0.663
C9 1.837 -2.858 1.050
C10 2.034 -3.417 2.351
N11 2.206 -3.871 3.403
C12 -1.428 -0.042 -0.847
C13 -1.884 1.266 -0.688
H14 -2.568 3.769 -0.312
H15 -0.944 4.361 -0.660
H16 -1.409 3.999 0.997
H17 0.950 2.681 0.481
H18 1.754 0.365 0.215
H19 -0.409 -2.382 -1.164
H20 1.453 -1.339 -2.226
H21 -0.207 -2.455 1.335
H22 2.688 -2.817 0.388
H23 -2.099 -0.803 -1.226
H24 -2.907 1.510 -0.943

**C=COC/C=C\C(=C)C**

Positions:
C1 1.244 1.608 2.932
C2 -0.071 1.780 2.781
O3 -0.819 1.531 1.683
C4 -0.107 1.036 0.556
C5 -1.100 0.840 -0.537
C6 -1.082 -0.130 -1.459
C7 -0.076 -1.194 -1.601
C8 1.237 -0.968 -1.470
C9 -0.617 -2.553 -1.937
H10 1.889 1.229 2.155
H11 1.685 1.858 3.883
H12 -0.691 2.158 3.581
H13 0.659 1.768 0.275
H14 0.399 0.101 0.809
H15 -1.914 1.555 -0.545
H16 -1.911 -0.173 -2.158
H17 1.952 -1.772 -1.578
H18 1.625 0.024 -1.287
H19 -1.316 -2.892 -1.171
H20 0.181 -3.285 -2.032
H21 -1.168 -2.521 -2.879